Dissociation curves (calculated, gas phase, molecules kept rigid in the shapes that they have in contact, zero with the same shapes far apart, ±0.4 kJ/mol)

C[C@@H](C=O)N=O and CCl (chloromethane), C···Cl

distance (Å),interaction energy (kJ/mol)
3.04,-8.7
3.24,-15.5
3.44,-17.1
3.64,-16.2
3.84,-14.4
4.14,-11.4
4.44,-8.8
4.94,-5.7
5.44,-3.8
6.44,-1.9
7.44,-1.0
9.44,-0.4

O=S(=O)(O)CBr and O=c1cc[nH]c(=O)[nH]1 (uracil), H···O

distance (Å),interaction energy (kJ/mol)
1.14,-15.5
1.34,-88.5
1.54,-103.2
1.74,-96.0
1.94,-81.9
2.24,-60.6
2.54,-43.9
3.04,-25.8
3.54,-15.9
4.54,-6.9
5.54,-3.4
7.54,-1.2

CC(=O)OCN and N (ammonia), H···N

distance (Å),interaction energy (kJ/mol)
1.86,-8.8
2.06,-18.3
2.26,-20.5
2.46,-19.3
2.66,-16.7
2.96,-12.6
3.26,-9.1
3.76,-5.2
4.26,-3.0
5.26,-1.2
6.26,-0.6
8.26,-0.3